Calculated positions (Å) and forces (kJ/mol/Å, ±0.9), distorted molecules. Atoms in the order of the SMILES, hydrogens last

**CO/C(=C/c1ccc(OC)cc1)C1CC1**

Energy above the relaxed shape: 707.5 kJ/mol

atom x y z Fx Fy Fz
C1 -3.829 -2.126 -0.083 -98.6 152.2 -797.2
O2 -3.502 -0.786 -0.239 -1220.3 -295.0 -85.5
C3 -2.415 -0.411 -0.077 1075.9 931.7 154.3
C4 -1.267 -1.023 0.091 143.0 -406.1 -35.1
C5 0.129 -0.528 0.262 -530.0 479.9 531.9
C6 1.174 -1.160 -0.123 -36.8 -809.1 -646.0
C7 2.419 -0.924 -0.015 979.4 359.2 249.5
C8 2.819 0.231 0.900 195.2 -644.2 -582.3
O9 4.011 0.726 1.008 385.5 70.3 50.1
C10 5.192 -0.008 0.511 -446.1 -45.4 -49.1
C11 1.841 0.809 1.436 -704.2 632.3 475.5
C12 0.445 0.549 1.227 -5.8 -212.7 -159.1
C13 -2.362 1.192 -0.077 239.9 -123.9 -628.4
C14 -2.683 1.922 -1.498 447.3 -498.3 186.2
C15 -1.186 1.978 -0.912 -1259.1 336.6 570.9
H16 -4.858 -2.295 -0.247 -97.4 18.5 29.7
H17 -3.292 -2.565 -0.954 -51.9 -56.1 33.6
H18 -3.425 -2.515 0.667 277.0 -295.5 663.0
H19 -1.439 -2.171 0.003 111.1 171.0 23.3
H20 1.054 -2.112 -0.863 -40.3 193.9 156.3
H21 3.402 -1.381 -0.494 -283.6 21.8 65.8
H22 5.161 -0.995 0.894 28.3 -86.2 57.3
H23 5.072 -0.057 -0.541 18.4 -9.8 -109.1
H24 6.012 0.525 0.745 245.6 169.0 106.8
H25 2.050 1.764 2.040 -17.1 -151.7 -60.3
H26 -0.410 1.017 1.765 117.7 -6.3 -43.9
H27 -2.769 1.676 0.699 -122.7 158.8 278.4
H28 -3.319 2.672 -1.531 -241.9 358.9 21.3
H29 -2.775 1.250 -2.352 0.5 -0.1 31.7
H30 -0.630 1.484 -1.388 779.7 -666.3 -611.4
H31 -0.969 2.903 -0.578 111.5 252.5 121.7

Bond to hydrogen, length, relaxed length, force on H away from its neighbour:
C1–H16 1.056 1.085 87.4
C1–H17 1.113 1.092 -29.2
C1–H18 0.937 1.091 773.2
C4–H19 1.164 1.082 -186.8
C6–H20 1.212 1.083 -243.8
C7–H21 1.185 1.078 -270.2
C10–H22 1.059 1.091 100.2
C10–H23 1.060 1.091 106.7
C10–H24 1.006 1.085 314.7
C11–H25 1.149 1.080 -160.9
C12–H26 1.113 1.080 -114.3
C13–H27 1.001 1.083 342.5
C14–H28 0.984 1.079 429.2
C14–H29 1.091 1.078 -24.8
C15–H30 0.883 1.079 1193.3
C15–H31 1.007 1.079 296.3

**Cc1ccc(CC=C=CP(C)C)cc1**

Energy above the relaxed shape: 506.2 kJ/mol

atom x y z Fx Fy Fz
C1 3.190 0.984 -1.308 680.5 375.7 -72.7
C2 2.012 1.213 -0.627 -427.5 158.2 86.8
C3 1.955 1.315 0.809 -665.5 45.9 -347.8
C4 0.574 1.507 1.265 348.6 -49.9 232.0
C5 -0.620 1.583 0.487 -18.6 106.9 718.8
C6 -2.006 1.804 1.308 347.1 -62.5 -454.1
C7 -2.428 0.429 1.582 -171.3 -408.2 264.6
C8 -1.804 -0.810 1.688 -93.7 452.2 -59.9
C9 -1.107 -1.896 1.658 134.5 -151.6 -20.9
P10 -0.965 -3.020 0.120 -160.2 17.0 126.4
C11 0.770 -2.643 -0.317 -560.0 486.6 -781.5
C12 -2.108 -2.034 -1.033 489.9 241.8 80.6
C13 -0.513 1.647 -0.778 618.5 -126.8 -628.8
C14 0.864 1.411 -1.466 -158.9 20.2 570.8
H15 3.341 0.004 -1.503 59.0 -303.1 -93.0
H16 4.130 1.306 -0.626 -179.9 -84.4 -120.0
H17 3.445 1.629 -2.238 -99.0 -115.3 120.1
H18 2.708 1.209 1.487 201.9 -15.8 135.5
H19 0.655 1.586 2.415 -123.8 -8.3 -172.0
H20 -1.660 2.487 2.076 -100.4 0.0 39.1
H21 -2.582 2.201 0.416 -15.7 18.9 178.1
H22 -3.475 0.346 1.990 79.9 9.9 -50.8
H23 -0.451 -2.185 2.528 -88.5 21.0 -83.3
H24 0.880 -1.528 -0.588 -13.3 -110.4 99.8
H25 0.907 -3.010 -1.347 51.7 -86.0 73.4
H26 1.332 -2.880 0.387 511.1 -242.2 554.7
H27 -1.525 -0.915 -0.963 -218.8 -269.0 -70.6
H28 -2.057 -2.496 -1.986 56.2 -8.7 -113.8
H29 -3.116 -2.063 -0.807 -176.8 33.4 121.5
H30 -1.218 1.722 -1.489 -291.0 45.9 -178.4
H31 1.003 1.310 -2.492 -16.6 8.6 -154.7

Bond to hydrogen, length, relaxed length, force on H away from its neighbour:
C1–H15 1.011 1.091 320.7
C1–H16 1.205 1.088 -230.8
C1–H17 1.160 1.089 -182.1
C3–H18 1.019 1.083 241.0
C4–H19 1.156 1.083 -180.4
C6–H20 1.084 1.094 -4.3
C6–H21 1.134 1.092 -125.5
C7–H22 1.127 1.086 -93.4
C9–H23 1.127 1.086 -121.2
C11–H24 1.153 1.092 -131.5
C11–H25 1.102 1.090 -33.5
C11–H26 0.931 1.090 789.2
C12–H27 1.264 1.090 -343.0
C12–H28 1.060 1.090 108.8
C12–H29 1.033 1.089 198.1
C13–H30 1.004 1.082 334.1
C14–H31 1.040 1.083 149.5

**O[C@@H]1CC[C@@H](F)C1**

Energy above the relaxed shape: 27.4 kJ/mol

atom x y z Fx Fy Fz
O1 -0.446 1.487 1.309 -24.4 72.1 88.0
C2 -0.671 0.956 0.030 48.5 -211.7 33.2
C3 -1.096 -0.565 0.196 97.3 150.3 -177.4
C4 0.233 -1.248 0.443 36.9 244.8 42.2
C5 1.150 -0.555 -0.554 138.8 -155.2 -32.3
F6 1.020 -1.219 -1.817 -19.7 41.8 54.2
C7 0.692 0.858 -0.664 22.6 142.4 -62.4
H8 -1.285 1.560 1.794 48.0 -10.2 -42.6
H9 -1.349 1.543 -0.537 -82.1 48.5 -39.9
H10 -1.491 -0.876 -0.768 -19.0 -23.8 -2.0
H11 -1.826 -0.667 0.938 -100.9 -26.8 109.0
H12 0.257 -2.268 0.320 -7.4 -225.3 -29.1
H13 0.593 -0.999 1.447 -5.4 -5.8 -9.1
H14 2.236 -0.680 -0.321 -87.7 22.4 -5.3
H15 0.685 1.190 -1.729 -21.2 -40.8 71.3
H16 1.399 1.540 -0.172 -24.4 -22.5 2.2

Bond to hydrogen, length, relaxed length, force on H away from its neighbour:
O1–H8 0.972 0.959 -63.5
C2–H9 1.061 1.091 100.6
C3–H10 1.087 1.091 15.5
C3–H11 1.046 1.088 150.4
C4–H12 1.028 1.087 226.9
C4–H13 1.095 1.090 -11.4
C5–H14 1.118 1.087 -88.8
C7–H15 1.116 1.088 -80.1
C7–H16 1.099 1.087 -28.7